Geometry, computed (isolated molecules, Å, at the energy minimum)

40
C13H18F6O3
H 3.132 0.845 -0.389
C -0.256 -0.258 0.918
H -1.482 1.621 2.129
C 1.529 -0.094 -0.883
C -0.118 3.078 1.432
F 1.358 0.423 -3.674
C -2.369 2.582 0.428
H -2.390 -0.420 -0.848
C -1.925 -1.331 -0.472
O 2.059 -0.862 -1.997
C 0.506 -0.973 -0.211
H 1.069 0.808 -1.282
H 0.538 -3.348 -1.849
O 2.550 0.194 0.011
H -0.578 -1.210 -2.190
O -0.559 1.022 0.358
C 0.032 -2.976 -0.963
H 2.064 -2.560 -0.115
H -3.128 1.809 0.343
C 0.464 -0.176 2.251
F -0.630 4.037 2.249
H -0.187 0.228 3.024
C 1.009 -2.410 0.094
C -0.585 -1.573 -1.165
H -2.787 3.429 0.968
C 2.407 -0.140 -3.064
H 1.359 0.435 2.165
H -0.663 -3.737 -0.607
C -1.541 -1.102 0.976
H -2.074 2.907 -0.567
H 0.810 -2.740 1.111
F -2.542 -0.463 1.695
C -1.173 2.020 1.165
F 3.016 -0.925 -3.932
H 0.767 -1.171 2.571
F 0.250 3.688 0.276
H -2.621 -2.159 -0.596
H 0.780 2.674 1.895
H -1.336 -2.040 1.495
F 3.242 0.868 -2.749
SMILES: C[C@@H](O[C@@]1(C)[C@@H](F)C[C@@H]2CC[C@@]21[C@@H](O)OC(F)(F)F)C(F)F

40
C13H18F6O3
H 0.261 2.424 -1.476
F 3.148 -0.774 0.256
H -2.592 -1.670 -1.215
H -3.027 -0.202 -0.339
H -2.063 -0.198 1.651
H -0.505 -0.923 2.003
C 1.755 2.012 2.225
H -0.849 0.742 2.511
C -2.301 0.204 -2.405
H 3.431 1.191 0.167
C -2.364 -0.615 -1.096
C 1.742 0.705 1.455
C -0.767 2.068 -1.454
C -0.867 0.667 -2.061
H -3.034 1.004 -2.506
H -2.336 -0.426 -3.289
F 1.164 -3.926 -0.542
H 1.049 -1.344 -0.791
C -1.157 1.867 -0.003
F -0.194 -4.347 1.084
F -0.736 2.905 0.810
H 0.467 -2.755 -2.427
C 0.002 -1.551 -1.003
C -0.857 -0.324 -0.841
H 0.775 2.230 2.636
F 4.030 0.375 1.886
O -0.479 -2.511 -0.020
C 0.427 -3.375 0.440
O 0.914 0.727 0.306
H 2.026 2.832 1.562
H -2.239 1.796 0.122
O -0.183 -2.064 -2.279
H -0.125 0.491 -2.833
F 1.295 -2.810 1.287
H 1.495 -0.136 2.106
C -0.506 0.531 0.391
H -1.402 2.793 -1.961
C -0.996 0.005 1.724
H 2.477 1.954 3.038
C 3.119 0.430 0.882
SMILES: C[C@@H](O[C@@]1(C)[C@@H](F)C[C@@H]2CC[C@@]21[C@H](O)OC(F)(F)F)C(F)F

25
C9H12BBrO2
H -0.413 1.459 -0.806
H -2.695 -1.667 -0.534
B 0.704 2.876 -0.045
H -2.180 0.138 1.063
Br 0.974 0.335 3.493
C -1.663 -1.424 -0.317
H 1.394 2.866 2.035
H 0.883 4.498 -1.078
C -0.054 -0.064 0.878
H 1.486 -2.337 -1.117
O 1.189 4.133 -0.246
H -0.692 1.527 2.133
H 2.157 1.660 1.043
C -0.948 -3.254 -1.897
H -1.967 -3.184 -2.272
H -0.838 -4.222 -1.406
O -0.139 2.362 -0.985
H 2.004 -0.544 0.478
C -1.372 -0.403 0.585
C 0.241 1.073 1.809
C -0.644 -2.136 -0.942
C 0.678 -1.796 -0.641
C 1.192 2.124 1.264
H -0.269 -3.239 -2.748
C 0.972 -0.779 0.253
SMILES: Cc1ccc([C@@H](Br)CB(O)O)cc1

53
C14H30N2O3S2Si2
H -2.070 1.910 -1.622
Si 0.428 1.905 -1.651
C 0.744 3.695 -1.211
C 0.931 -1.181 0.606
H -0.475 -3.220 -2.235
H -3.009 -0.682 2.507
H 2.704 1.573 -2.623
O -2.180 -4.663 0.261
Si -1.010 0.721 1.939
H 0.007 4.079 -0.504
N 0.637 0.966 -0.205
H 2.997 -0.834 1.298
H -0.974 -1.066 -1.387
H 0.887 2.240 2.569
H 1.730 3.816 -0.758
H -2.637 2.537 2.025
H 0.011 -4.376 -1.108
H 1.554 0.400 -3.272
C 1.989 0.896 0.395
O -3.035 -3.033 -1.424
H 1.542 2.077 -3.838
H 0.716 4.325 -2.102
O 1.128 -1.589 -1.796
H -2.906 1.610 0.559
H -2.430 0.259 3.865
H 2.825 -3.061 0.547
H -1.592 -1.227 3.419
N -0.762 -3.958 -1.606
C -2.105 -0.353 3.020
C -2.131 2.026 1.203
S -1.984 -3.553 -0.612
S 0.071 -2.583 1.368
C -1.453 -2.186 0.420
C 1.676 1.438 -2.962
C 1.547 -1.779 -0.673
C -0.158 -0.122 0.398
H -1.578 2.775 0.637
H 2.235 1.789 0.971
H -1.449 0.713 -2.767
H -2.266 -2.118 1.141
C -1.267 -0.865 -0.361
H 2.745 0.800 -0.392
C 2.016 -0.367 1.292
C 0.161 1.620 3.093
H 2.713 -3.487 -1.180
C -1.286 1.706 -2.349
H -2.218 -0.336 -0.383
H 3.649 -2.085 -0.681
C 2.753 -2.670 -0.464
H 0.692 0.955 3.774
H -0.451 2.284 3.707
H 1.738 -0.144 2.317
H -1.400 2.425 -3.164
SMILES: CC(=O)[C@@]12CCN([Si](C)(C)C)[C@@]1([Si](C)(C)C)C[C@@H](S(N)(=O)=O)S2